# Conformers (computed, isolated molecules, atoms numbered as in the SMILES, hydrogens last, ±0.004 eV)

## NC(=O)N1C[C@H](C[C@H]2CCC[C@H]2[N+](=O)[O-])C[C@@H]1S

conformer: shape, energy above the lowest (eV)
1: H19-N1-C2-O3 13°; N1-C2-N4-C5 -169°; C5-C6-C7-C8 62°; C6-C7-C8-C9 64°; C11-C12-N13-O14 -147°, 0.000
2: H19-N1-C2-O3 17°; N1-C2-N4-C5 1°; C5-C6-C7-C8 178°; C6-C7-C8-C9 172°; C11-C12-N13-O14 -143°, 0.007
3: H19-N1-C2-O3 13°; N1-C2-N4-C5 -169°; C5-C6-C7-C8 -177°; C6-C7-C8-C9 175°; C11-C12-N13-O14 -148°, 0.025
4: H19-N1-C2-O3 14°; N1-C2-N4-C5 -167°; C5-C6-C7-C8 62°; C6-C7-C8-C9 63°; C11-C12-N13-O14 -146°, 0.030
5: H19-N1-C2-O3 162°; N1-C2-N4-C5 3°; C5-C6-C7-C8 173°; C6-C7-C8-C9 75°; C11-C12-N13-O14 -145°, 0.085

## NC(=O)N1C[C@H](C[C@H]2CCC[C@@H]2[N+](=O)[O-])C[C@@H]1S

1: H19-N1-C2-O3 -150°; N1-C2-N4-C5 18°; C5-C6-C7-C8 45°; C6-C7-C8-C9 156°; C11-C12-N13-O14 -37°; hydrogen bond N1-H···O15 2.20 Å, 0.000
2: H19-N1-C2-O3 -148°; N1-C2-N4-C5 10°; C5-C6-C7-C8 -179°; C6-C7-C8-C9 178°; C11-C12-N13-O14 -46°, 0.023
3: H19-N1-C2-O3 -14°; N1-C2-N4-C5 12°; C5-C6-C7-C8 60°; C6-C7-C8-C9 63°; C11-C12-N13-O14 -36°, 0.037
4: H19-N1-C2-O3 -148°; N1-C2-N4-C5 13°; C5-C6-C7-C8 62°; C6-C7-C8-C9 65°; C11-C12-N13-O14 -62°, 0.053
5: H19-N1-C2-O3 148°; N1-C2-N4-C5 -169°; C5-C6-C7-C8 60°; C6-C7-C8-C9 64°; C11-C12-N13-O14 126°, 0.063

## CC(=O)/C=C/N(C)Cc1cccs1

1: C1-C2-C4-C5 177°; C4-C5-N6-C7 6°; C5-N6-C8-C9 -94°; N6-C8-C9-C10 -120°, 0.000
2: C1-C2-C4-C5 178°; C4-C5-N6-C7 6°; C5-N6-C8-C9 -93°; N6-C8-C9-C10 -113°, 0.001
3: C1-C2-C4-C5 177°; C4-C5-N6-C7 7°; C5-N6-C8-C9 -86°; N6-C8-C9-C10 60°, 0.016
4: C1-C2-C4-C5 -180°; C4-C5-N6-C7 -7°; C5-N6-C8-C9 88°; N6-C8-C9-C10 -44°, 0.017